**Calculated bonds broken and formed (isolated molecules, 298.15 K, bond dissociation enthalpies in kcal/mol, machine-learned potential, ±0.5 kcal/mol)**

COC(C)(O)C1CCC1 + BrBr -> COC(C)(O)Br + BrC1CCC1; broken C-C in COC(C)(O)C1CCC1 88.8, Br-Br in BrBr 46.0; formed C-Br in COC(C)(O)Br 70.3, C-Br in BrC1CCC1 73.0; ΔH 134.8 - 143.3 = -8.5 kcal/mol